**Electron affinities of radicals, computed (isolated molecules, 298.15 K, machine-learned potential, ±2 kJ/mol)**

radical,anion,electron affinity (kJ/mol)
C=CS[C](C=C)C(N)=O,C=CS[C-](C=C)C(N)=O,201
C=CSC(C=C)C([NH])=O,C=CSC(C=C)C([NH-])=O,315
[NH]C(=O)CC(O)C(O)c1ccc(C(F)(F)F)cc1,[NH-]C(=O)CC(O)C(O)c1ccc(C(F)(F)F)cc1,376
NC(=O)[CH]C(O)C(O)c1ccc(C(F)(F)F)cc1,NC(=O)[CH-]C(O)C(O)c1ccc(C(F)(F)F)cc1,241
NC(=O)CC([O])C(O)c1ccc(C(F)(F)F)cc1,NC(=O)CC([O-])C(O)c1ccc(C(F)(F)F)cc1,362
NC(=O)CC(O)C([O])c1ccc(C(F)(F)F)cc1,NC(=O)CC(O)C([O-])c1ccc(C(F)(F)F)cc1,336
O=C1[CH]CCCN1,O=C1[CH-]CCCN1,129
O=C1CCCC[N]1,O=C1CCCC[N-]1,228
[CH2]C(=O)C(=O)n1ncc(C#N)c1C,[CH2-]C(=O)C(=O)n1ncc(C#N)c1C,294